Computed electron affinities of radicals (gas phase, 298.15 K, machine-learned potential, ±0.5 kcal/mol)

radical: anion | electron affinity (kcal/mol)
CCC1=N[N]C(C#N)=C1: CCc1cc(C#N)[n-]n1 | 84.1